Reaction enthalpies from bond strengths, computed (isolated molecules, 298.15 K, bond dissociation enthalpies in kcal/mol, from a machine-learned potential, ±0.5 kcal/mol):

C=Cc1ccc(N)nc1 + chlorine, ClCl -> Nc1ccc(Cl)cn1 + vinyl chloride, C=CCl; broken C-C in C=Cc1ccc(N)nc1 118.0, Cl-Cl in chlorine, ClCl 57.8; formed C-Cl in Nc1ccc(Cl)cn1 97.5, C-Cl in vinyl chloride, C=CCl 94.6; ΔH 175.8 - 192.1 = -16.3 kcal/mol